Conformers, calculated (gas phase, atoms numbered as in the SMILES, hydrogens last, machine-learned potential, ±0.1 kcal/mol)

**CSN1C[C@@H](C(C)(C)C)CC1=O**

conformer,shape,energy above the lowest (kcal/mol)
1,C1-S2-N3-C4 -95°; C4-C5-C6-C7 -177°,0.00
2,C1-S2-N3-C4 109°; C4-C5-C6-C7 -176°,0.40
3,C1-S2-N3-C4 -105°; C4-C5-C6-C7 58°,0.71

**CSN1C[C@@H](C(C)C)CC1=O**

conformer,shape,energy above the lowest (kcal/mol)
1,C1-S2-N3-C4 -95°; C4-C5-C6-C7 178°,0.00
2,C1-S2-N3-C4 -95°; C4-C5-C6-C7 -172°,1.56
3,C1-S2-N3-C4 -96°; C4-C5-C6-C7 -63°,1.65
4,C1-S2-N3-C4 106°; C4-C5-C6-C7 66°,1.92
5,C1-S2-N3-C4 105°; C4-C5-C6-C7 63°,2.01

**CSN1C[C@@H](C=O)CC1=O**

conformer,shape,energy above the lowest (kcal/mol)
1,C1-S2-N3-C4 -97°; C4-C5-C6-O7 -2°,0.00
2,C1-S2-N3-C4 99°; C4-C5-C6-O7 -11°,0.50
3,C1-S2-N3-C4 -109°; C4-C5-C6-O7 118°,0.85
4,C1-S2-N3-C4 107°; C4-C5-C6-O7 1°,1.19
5,C1-S2-N3-C4 97°; C4-C5-C6-O7 -123°,1.38

**CSN1C[C@@H](O)CC1=O**

conformer,shape,energy above the lowest (kcal/mol)
1,C1-S2-N3-C4 -98°; C4-C5-O6-H16 170°,0.00
2,C1-S2-N3-C4 100°; C4-C5-O6-H16 169°,0.39
3,C1-S2-N3-C4 97°; C4-C5-O6-H16 -62°,0.49
4,C1-S2-N3-C4 107°; C4-C5-O6-H16 -173°,0.92
5,C1-S2-N3-C4 108°; C4-C5-O6-H16 66°,1.33

**CSN1C[C@@H](S(C)(=O)=O)CC1=O**

conformer,shape,energy above the lowest (kcal/mol)
1,C1-S2-N3-C4 99°; C4-C5-S6-C7 60°,0.00
2,C1-S2-N3-C4 -94°; C4-C5-S6-C7 -177°,0.10
3,C1-S2-N3-C4 -103°; C4-C5-S6-C7 62°,0.46
4,C1-S2-N3-C4 -95°; C4-C5-S6-C7 -179°,0.56
5,C1-S2-N3-C4 -93°; C4-C5-S6-C7 -63°,0.60

**N#C[C@@H]1CC(=O)N(C#N)C1**

conformer,shape,energy above the lowest (kcal/mol)
1,differs in other angles,0.00
2,differs in other angles,0.67